Geometry and vibrations of O=S(=O)(O)OC/C=C\CO, C4H8O5S, computed (gas phase, Å, at the energy minimum):

18
C4H8O5S
O -0.23 0.88 1.97
S 1.09 0.35 1.83
O 2.03 0.38 2.87
O 1.74 1.00 0.58
O 0.96 -1.17 1.43
C -0.16 -1.58 0.61
C 0.13 -1.39 -0.85
C -0.33 -0.39 -1.61
C -1.16 0.75 -1.13
O -0.26 1.86 -0.96
H 1.03 1.35 -0.02
H -1.04 -1.05 0.94
H -0.28 -2.64 0.84
H 0.79 -2.12 -1.30
H -0.02 -0.35 -2.65
H -1.65 0.53 -0.18
H -1.91 1.02 -1.87
H -0.73 2.56 -0.50

Vibrational wavenumbers, cm⁻¹: 88, 94, 128, 185, 220, 234, 328, 350, 365, 412, 429, 517, 546, 557, 591, 621, 753, 810, 865, 926, 940, 993, 1007, 1015, 1028, 1051, 1148, 1218, 1245, 1268, 1289, 1306, 1336, 1385, 1424, 1463, 1472, 1510, 1541, 1715, 3061, 3103, 3122, 3158, 3170, 3188, 3220, 3826
Zero-point energy: 86.1 kcal/mol
Entropy at 298.15 K (vibrations below 60 cm^-1 counted as 60): 405.4 J/(mol K)
Rotational constants (GHz): 1.937, 0.990, 0.797